Effects of one substituent, computed (isolated molecules, 298.15 K, machine-learned potential, ±0.5 kcal/mol)

Addition of methanol to the carbonyl group with CO

substituent: molecule; product; reaction enthalpy (kcal/mol)
nitro: N#CCC(=O)C[N+](=O)[O-]; COC(O)(CC#N)C[N+](=O)[O-]; -16.4
methoxycarbonyl: COC(=O)CC(=O)CC#N; COC(=O)CC(O)(CC#N)OC; -14.3
azidocarbonyl: N#CCC(=O)CC(=O)N=[N+]=[N-]; COC(O)(CC#N)CC(=O)N=[N+]=[N-]; -14.3
cyano: N#CCC(=O)CC#N; COC(O)(CC#N)CC#N; -14.3
carbamoyl: N#CCC(=O)CC(N)=O; COC(O)(CC#N)CC(N)=O; -14.2
chloro: N#CCC(=O)CCl; COC(O)(CCl)CC#N; -13.8
mercapto: N#CCC(=O)CS; COC(O)(CS)CC#N; -13.4
methylthio: CSCC(=O)CC#N; COC(O)(CC#N)CSC; -12.9
4-methylphenyl: Cc1ccc(CC(=O)CC#N)cc1; COC(O)(CC#N)Cc1ccc(C)cc1; -11.6
cyclopropyl: N#CCC(=O)CC1CC1; COC(O)(CC#N)CC1CC1; -11.4
ethyl: CCCC(=O)CC#N; CCCC(O)(CC#N)OC; -10.9
tert-butyl: CC(C)(C)CC(=O)CC#N; COC(O)(CC#N)CC(C)(C)C; -8.3

Bond dissociation enthalpy

substituent: molecule; product; bond dissociation enthalpy (kcal/mol)
ethynyl: C#CC(N)(C#N)CF; C#C[C](N)CF + [C]#N; 94.6
fluoromethyl: N#CC(N)(CF)CF; [C]#N + N[C](CF)CF; 106.4
chloro: N#CC(N)(Cl)CF; [C]#N + N[C](Cl)CF; 106.6
methoxymethyl: COCC(N)(C#N)CF; COC[C](N)CF + [C]#N; 107.9
phenoxy: N#CC(N)(CF)Oc1ccccc1; [C]#N + N[C](CF)Oc1ccccc1; 108.2
H: N#CC(N)CF; [C]#N + N[CH]CF; 108.9

Oxime formation with NO

substituent: molecule; product; reaction enthalpy (kcal/mol)
H: Nc1ccc(CC=O)cc1; Nc1ccc(CC=NO)cc1 + O; -13.0
propynyl: CC#CC(=O)Cc1ccc(N)cc1; CC#CC(Cc1ccc(N)cc1)=NO + O; -12.8
vinyl: C=CC(=O)Cc1ccc(N)cc1; C=CC(Cc1ccc(N)cc1)=NO + O; -12.7
allyl: C=CCC(=O)Cc1ccc(N)cc1; C=CCC(Cc1ccc(N)cc1)=NO + O; -11.5
phenyl: Nc1ccc(CC(=O)c2ccccc2)cc1; Nc1ccc(CC(=NO)c2ccccc2)cc1 + O; -10.4
hydroxymethyl: Nc1ccc(CC(=O)CO)cc1; Nc1ccc(CC(CO)=NO)cc1 + O; -9.0